## Geometry, computed (gas phase, Å, at the energy minimum)

18
C7H10S
C -1.323 -1.623 -0.012
H 2.438 1.924 0.713
C 0.744 0.665 0.018
C -1.473 -0.302 0.689
H 2.469 0.498 -1.366
H -1.066 -0.382 1.700
H 1.111 -0.175 0.590
H 1.041 1.458 -2.014
C -0.722 0.774 -0.061
S -1.500 1.927 -0.909
H 1.010 2.853 0.025
H -1.733 -1.676 -1.014
H -0.631 -3.612 -0.034
H -0.300 -2.657 1.513
C -0.717 -2.686 0.514
C 1.578 1.935 0.062
C 1.595 1.098 -1.160
H -2.522 -0.020 0.748

Structure: C=CCC(=S)C1CC1

17
C6H10S
H 0.415 0.456 1.307
C -0.132 1.944 -0.113
H -1.947 2.998 0.054
H -1.643 1.702 1.335
H 0.188 2.482 -0.998
H -0.807 -2.996 0.336
H 0.057 -1.858 1.366
C 0.939 -0.205 -0.662
C 0.809 0.880 0.381
H 0.945 -2.827 0.188
S 2.202 -0.271 -1.679
H 1.791 1.307 0.574
H -0.221 -1.662 -1.686
C -1.303 2.228 0.453
C 0.017 -2.286 0.365
C -0.182 -1.205 -0.700
H -1.125 -0.683 -0.520

Structure: C=CCC(=S)CC